## Conformers, calculated (gas phase, atoms numbered as in the SMILES, hydrogens last, ±0.1 kcal/mol)

### Cc1ccc([C@@H](C=O)CBr)cc1

conformer: shape | relative energy (kcal/mol)
- 1: C4-C5-C6-C7 124°; C5-C6-C7-O8 120°; C5-C6-C9-Br10 66° | 0.00
- 2: C4-C5-C6-C7 -57°; C5-C6-C7-O8 101°; C5-C6-C9-Br10 169° | 0.24
- 3: C4-C5-C6-C7 110°; C5-C6-C7-O8 -102°; C5-C6-C9-Br10 180° | 1.63
- 4: C4-C5-C6-C7 141°; C5-C6-C7-O8 148°; C5-C6-C9-Br10 -60° | 1.70
- 5: C4-C5-C6-C7 -40°; C5-C6-C7-O8 -17°; C5-C6-C9-Br10 -69° | 2.90

### C=CCNC(=O)c1cccc(Cl)c1

- 1: C1-C2-C3-N4 121°; C2-C3-N4-C5 89°; C3-N4-C5-O6 6°; N4-C5-C7-C8 159° | 0.00
- 2: C1-C2-C3-N4 117°; C2-C3-N4-C5 151°; C3-N4-C5-O6 -4°; N4-C5-C7-C8 -157° | 0.14
- 3: C1-C2-C3-N4 6°; C2-C3-N4-C5 -99°; C3-N4-C5-O6 -5°; N4-C5-C7-C8 -161° | 0.20
- 4: C1-C2-C3-N4 121°; C2-C3-N4-C5 129°; C3-N4-C5-O6 0°; N4-C5-C7-C8 23° | 0.30
- 5: C1-C2-C3-N4 6°; C2-C3-N4-C5 -107°; C3-N4-C5-O6 -3°; N4-C5-C7-C8 156° | 0.38

### CCCc1nnns1

- 1: C1-C2-C3-C4 -61°; C2-C3-C4-N5 113° | 0.00
- 2: C1-C2-C3-C4 -180°; C2-C3-C4-N5 84° | 0.12

15
CCCc1nnns1 conformer 1, 0.00 kcal/mol
C -0.94 -1.28 0.89
C -0.31 -1.27 -0.50
C 0.92 -0.37 -0.59
C 0.60 1.06 -0.29
N 1.04 1.70 0.77
N 0.57 2.97 0.82
N -0.19 3.33 -0.14
S -0.41 2.06 -1.23
H -0.21 -1.58 1.64
H -1.30 -0.29 1.16
H -1.78 -1.97 0.93
H 0.00 -2.28 -0.77
H -1.04 -0.96 -1.24
H 1.67 -0.68 0.14
H 1.36 -0.43 -1.58

15
CCCc1nnns1 conformer 2, 0.12 kcal/mol
C -0.62 -1.77 1.44
C -0.14 -1.00 0.22
C -0.11 0.50 0.48
C 0.36 1.25 -0.72
N -0.44 1.60 -1.71
N 0.24 2.22 -2.71
N 1.50 2.35 -2.53
S 1.96 1.70 -1.06
H -0.65 -2.84 1.24
H -1.62 -1.46 1.73
H 0.04 -1.61 2.29
H 0.86 -1.34 -0.07
H -0.79 -1.20 -0.64
H -1.11 0.86 0.72
H 0.53 0.72 1.33

### N#CC[C@@H]1CS1

conformer: shape; relative energy (kcal/mol)
- 1: C2-C3-C4-C5 -85°; 0.00
- 2: C2-C3-C4-C5 156°; 0.59

11
N#CC[C@@H]1CS1 conformer 1, 0.00 kcal/mol
N 1.80 -1.01 2.08
C 1.49 -0.59 1.05
C 1.05 -0.04 -0.24
C -0.29 0.65 -0.11
C -1.52 -0.15 -0.19
S -1.22 0.91 -1.63
H 1.81 0.65 -0.61
H 0.97 -0.85 -0.96
H -0.30 1.50 0.57
H -2.36 0.13 0.43
H -1.42 -1.21 -0.37

11
N#CC[C@@H]1CS1 conformer 2, 0.59 kcal/mol
N -0.25 3.03 0.98
C -0.48 1.94 0.66
C -0.77 0.57 0.24
C 0.43 -0.08 -0.40
C 0.52 -1.56 -0.40
S 1.71 -0.74 0.69
H -1.07 -0.01 1.12
H -1.60 0.59 -0.46
H 0.82 0.43 -1.27
H 0.94 -2.05 -1.27
H -0.26 -2.11 0.11

### C=C([SiH3])CO/C=C/CN

conformer: shape | relative energy (kcal/mol)
- 1: C1-C2-C4-O5 140°; C2-C4-O5-C6 178°; C4-O5-C6-C7 2°; C6-C7-C8-N9 121°; C7-C8-N9-H21 -65° | 0.00
- 2: C1-C2-C4-O5 -138°; C2-C4-O5-C6 -177°; C4-O5-C6-C7 -1°; C6-C7-C8-N9 114°; C7-C8-N9-H21 -52° | 0.25
- 3: C1-C2-C4-O5 0°; C2-C4-O5-C6 179°; C4-O5-C6-C7 1°; C6-C7-C8-N9 121°; C7-C8-N9-H21 -65° | 0.36
- 4: C1-C2-C4-O5 0°; C2-C4-O5-C6 180°; C4-O5-C6-C7 0°; C6-C7-C8-N9 115°; C7-C8-N9-H21 -53° | 0.58
- 5: C1-C2-C4-O5 1°; C2-C4-O5-C6 -180°; C4-O5-C6-C7 1°; C6-C7-C8-N9 -9°; C7-C8-N9-H21 174° | 1.40

### C#C[C@@]1(SCC(=O)NC2CCC2)CN[C@@H](C(C)=O)[C@H](CCO)C1

- 1: C2-C3-S4-C5 58°; C3-S4-C5-C6 81°; S4-C5-C6-O7 -154°; C5-C6-N8-C9 -177°; C6-N8-C9-C10 95°; C2 on C3 axial; S4 on C3 equatorial; C16 on C15 equatorial; C20 on C19 equatorial | 0.00
- 2: C2-C3-S4-C5 -163°; C3-S4-C5-C6 -62°; S4-C5-C6-O7 124°; C5-C6-N8-C9 174°; C6-N8-C9-C10 154°; C2 on C3 axial; S4 on C3 equatorial; C16 on C15 equatorial; C20 on C19 equatorial | 1.15
- 3: C2-C3-S4-C5 74°; C3-S4-C5-C6 -65°; S4-C5-C6-O7 139°; C5-C6-N8-C9 173°; C6-N8-C9-C10 92°; C2 on C3 axial; S4 on C3 equatorial; C16 on C15 equatorial; C20 on C19 equatorial | 2.13
- 4: C2-C3-S4-C5 -51°; C3-S4-C5-C6 89°; S4-C5-C6-O7 43°; C5-C6-N8-C9 179°; C6-N8-C9-C10 147°; C2 on C3 axial; S4 on C3 equatorial; C16 on C15 equatorial; C20 on C19 equatorial; hydrogen bond O22-H···O18 2.02 Å | 3.16
- 5: C2-C3-S4-C5 -62°; C3-S4-C5-C6 -79°; S4-C5-C6-O7 149°; C5-C6-N8-C9 176°; C6-N8-C9-C10 145° | 3.83